## Computed geometry and vibrations (isolated molecules, Å, at the energy minimum)

### NC(=O)[C@@H](N)C(=O)NCC=O, C5H9N3O3

20
NC(=O)[C@@H](N)C(=O)NCC=O
O 3.5429 0.1558 0.9501
O -2.7817 1.1049 1.3074
N 1.0362 -0.2342 0.0309
H 1.6642 -2.2137 0.3608
O -0.5065 -1.1606 -1.3394
H -1.0156 2.1858 1.2628
H -0.2023 2.8064 -0.0148
H -1.2930 1.3468 -1.3187
N -0.3826 1.9597 0.5018
H 4.1119 -1.6667 0.3150
C -2.3590 0.5279 0.3228
C -1.0318 0.9663 -0.3279
H 2.0955 -1.5509 -1.1949
C -0.1439 -0.2517 -0.5961
C 3.3236 -0.9034 0.4176
N -3.0021 -0.4729 -0.3093
C 1.9846 -1.2931 -0.1384
H -3.8167 -0.8499 0.1404
H -2.4790 -1.0311 -0.9686
H 1.2554 0.5744 0.5983

Vibrational wavenumbers, cm⁻¹: 23, 64, 69, 98, 139, 210, 218, 260, 296, 315, 344, 420, 470, 519, 563, 617, 658, 695, 705, 714, 740, 800, 888, 910, 940, 1015, 1095, 1136, 1151, 1182, 1199, 1239, 1255, 1295, 1348, 1382, 1406, 1413, 1485, 1562, 1623, 1656, 1717, 1774, 1789, 2962, 3021, 3046, 3060, 3483, 3523, 3548, 3607, 3695
Zero-point energy: 415 kJ/mol
Entropy at 298.15 K (vibrations below 60 cm^-1 counted as 60): 445.7 J/(mol K)
Rotational constants (GHz): 2.162, 0.595, 0.505

### CCO[C@@H]1CCC[C@@H](OC(F)(F)F)[C@@H]1C(N)=O, C10H16F3NO3

33
CCO[C@@H]1CCC[C@@H](OC(F)(F)F)[C@@H]1C(N)=O
C -3.9773 -0.2222 -1.1599
H -3.9403 0.5036 -1.9703
F 1.6225 -2.8084 3.0521
C -2.9021 0.0659 -0.1416
C 1.8504 -0.4270 0.4949
H 0.4655 0.3919 -3.7069
H 2.9252 1.0246 1.6273
C 2.0974 -2.2762 1.9374
F 1.9182 -3.1604 0.9447
C 2.1472 1.0141 0.8645
H 2.7357 -0.8970 0.0762
H -0.7800 0.0305 -2.5273
F 3.4208 -2.1308 2.0770
H 0.5753 1.3367 2.3003
H -2.9427 -0.6520 0.6838
H 0.4374 -1.6145 -0.5948
O 2.3396 0.0829 -2.1176
H -4.9597 -0.1678 -0.6941
H -3.8461 -1.2183 -1.5780
H 1.1428 2.8014 1.5208
C -0.2338 1.6347 0.3308
H -0.7629 -0.3133 1.0409
O 1.4707 -1.1212 1.7194
C 1.1565 -0.0842 -1.8696
H 0.0444 2.1092 -0.6143
C -0.5363 0.1648 0.0811
C 0.9028 1.7532 1.3453
O -1.6436 -0.0412 -0.7880
H -3.0284 1.0679 0.2781
N 0.1882 0.0731 -2.7967
H 2.5502 1.4946 -0.0275
H -1.1252 2.1416 0.7014
C 0.6879 -0.5562 -0.4895

Vibrational wavenumbers, cm⁻¹: 23, 40, 43, 50, 66, 90, 105, 135, 186, 187, 236, 254, 271, 308, 317, 340, 350, 379, 405, 451, 472, 498, 532, 544, 581, 630, 634, 653, 670, 713, 742, 812, 825, 851, 874, 897, 916, 918, 970, 999, 1030, 1063, 1079, 1096, 1112, 1129, 1147, 1155, 1174, 1181, 1187, 1191, 1234, 1263, 1268, 1297, 1310, 1319, 1330, 1344, 1360, 1377, 1389, 1396, 1398, 1411, 1416, 1426, 1452, 1489, 1495, 1498, 1508, 1510, 1534, 1627, 1745, 3005, 3011, 3034, 3043, 3046, 3050, 3060, 3062, 3090, 3095, 3114, 3131, 3132, 3135, 3562, 3716
Zero-point energy: 707 kJ/mol
Entropy at 298.15 K (vibrations below 60 cm^-1 counted as 60): 555.2 J/(mol K)
Rotational constants (GHz): 0.626, 0.300, 0.270